Deprotonation enthalpy by substituent (calculated, isolated molecules, 298.15 K, machine-learned potential, ±0.6 kcal/mol):

substituent: molecule; product; deprotonation enthalpy (kcal/mol)
acetyl: CC(=O)CC(=O)CC(O)c1ccccc1; CC(=O)[CH-]C(=O)CC(O)c1ccccc1; 331.1
methoxycarbonyl: COC(=O)CC(=O)CC(O)c1ccccc1; COC(=O)[CH-]C(=O)CC(O)c1ccccc1; 332.0
carboxymethyl: O=C(O)CCC(=O)CC(O)c1ccccc1; O=C(O)C[CH-]C(=O)CC(O)c1ccccc1; 338.0
propynyl: CC#CCC(=O)CC(O)c1ccccc1; CC#C[CH-]C(=O)CC(O)c1ccccc1; 339.4
isopropenyl: C=C(C)CC(=O)CC(O)c1ccccc1; C=C(C)[CH-]C(=O)CC(O)c1ccccc1; 343.0
amino: NCC(=O)CC(O)c1ccccc1; N[CH-]C(=O)CC(O)c1ccccc1; 348.7
isopropyl: CC(C)CC(=O)CC(O)c1ccccc1; CC(C)[CH-]C(=O)CC(O)c1ccccc1; 350.3
H: CC(=O)CC(O)c1ccccc1; [CH2-]C(=O)CC(O)c1ccccc1; 353.5